## Geometry (computed, isolated molecules, Å, at the energy minimum)

### C#CCCC[C@@H](Cl)[S@](C)=O, C7H11ClOS

21
C#CCCC[C@@H](Cl)[S@](C)=O
C 0.8449 -2.5932 -1.6839
C 0.5920 -1.4539 -1.9851
C 0.2460 -0.0685 -2.2971
C -1.1123 0.3451 -1.7210
C -1.2586 0.0814 -0.2266
C -0.1486 0.6728 0.6156
Cl -0.0294 2.4419 0.4286
S -0.4922 0.3139 2.3774
C 1.1175 0.7985 3.0078
O -0.5454 -1.1629 2.4716
H 1.0726 -3.5974 -1.4251
H 1.0284 0.5892 -1.9133
H 0.2354 0.0670 -3.3786
H -1.9022 -0.1992 -2.2384
H -1.2602 1.4055 -1.9259
H -2.2157 0.4746 0.1221
H -1.2501 -0.9917 -0.0295
H 0.8240 0.2441 0.3761
H 1.0919 0.6094 4.0779
H 1.2918 1.8533 2.8127
H 1.8701 0.1702 2.5346

Rotational constants (GHz): 1.246, 0.682, 0.524

### NC[C@@]1(/C=N/O)SCC[C@H]1O, C6H12N2O2S

23
NC[C@@]1(/C=N/O)SCC[C@H]1O
N -0.0731 -1.2221 -2.0530
C -1.0420 -0.8390 -1.0186
C -0.3947 0.1028 -0.0053
C -0.1687 1.4777 -0.5552
N -0.5446 1.7762 -1.7344
O -0.2250 3.1098 -2.0313
S -1.4990 0.2722 1.4583
C -0.2665 -0.3706 2.6291
C 1.0740 -0.0456 1.9915
C 0.9602 -0.4529 0.5354
O 1.0090 -1.8585 0.4792
H 0.1374 -0.4132 -2.6249
H -0.4885 -1.9098 -2.6676
H -1.3426 -1.7373 -0.4853
H -1.9402 -0.3623 -1.4173
H 0.3212 2.2192 0.0722
H -0.5917 3.2226 -2.9107
H -0.4143 0.1267 3.5844
H -0.3933 -1.4435 2.7511
H 1.8960 -0.5819 2.4642
H 1.2658 1.0257 2.0613
H 1.7725 -0.0240 -0.0597
H 0.9480 -2.0720 -0.4634

Rotational constants (GHz): 1.305, 0.763, 0.631

### NC[C@@]1(/C=N\O)SCC[C@H]1O, C6H12N2O2S

23
NC[C@@]1(/C=N\O)SCC[C@H]1O
N 1.5102 1.4058 -1.2564
C 0.2339 0.7413 -1.5294
C -0.2369 -0.0713 -0.3114
C -1.4744 -0.8515 -0.6809
N -1.6040 -1.7903 -1.5365
O -0.3947 -2.0901 -2.1751
S 1.0621 -1.2383 0.2933
C 0.8838 -0.7380 2.0361
C -0.4879 -0.0877 2.1278
C -0.5788 0.8172 0.9099
O 0.2964 1.9025 1.0977
H 1.7703 1.9988 -2.0321
H 2.2337 0.7078 -1.1343
H -0.5158 1.5143 -1.7139
H 0.2661 0.0888 -2.4002
H -2.4038 -0.6151 -0.1745
H -0.6313 -2.8495 -2.7120
H 0.9731 -1.6282 2.6531
H 1.6627 -0.0272 2.2985
H -1.2707 -0.8479 2.0994
H -0.5956 0.5003 3.0382
H -1.5969 1.2019 0.7730
H 0.8985 1.9563 0.3298

Rotational constants (GHz): 1.318, 0.877, 0.756

### C=C/C=C/OCc1ccc(N)cc1, C11H13NO

26
C=C/C=C/OCc1ccc(N)cc1
C -3.8241 3.5320 2.1230
C -2.6741 2.9267 2.4446
C -1.9360 2.0453 1.5590
C -0.7875 1.4744 1.9585
O 0.0116 0.6369 1.2661
C -0.4305 0.2980 -0.0492
C 0.5522 -0.6514 -0.6514
C 0.5975 -1.9817 -0.2361
C 1.5186 -2.8669 -0.7722
C 2.4220 -2.4416 -1.7506
N 3.3890 -3.3152 -2.2486
C 2.3797 -1.1122 -2.1711
C 1.4558 -0.2323 -1.6223
H -4.3314 4.1784 2.8228
H -4.2792 3.3906 1.1518
H -2.2480 3.0923 3.4285
H -2.3428 1.8681 0.5730
H -0.3847 1.6593 2.9455
H -0.5083 1.2084 -0.6492
H -1.4241 -0.1535 0.0229
H -0.0944 -2.3267 0.5214
H 1.5445 -3.8947 -0.4334
H 3.7361 -3.0767 -3.1622
H 3.1410 -4.2882 -2.1910
H 3.0773 -0.7665 -2.9231
H 1.4398 0.7970 -1.9567

Rotational constants (GHz): 3.638, 0.256, 0.249